# Conformers, computed (gas phase, atoms numbered as in the SMILES, hydrogens last, ±0.4 kJ/mol)

## CN(C)C/C=C\c1cccc(C2CC2)c1

conformer,shape,energy above the lowest (kJ/mol)
1,C1-N2-C4-C5 178°; N2-C4-C5-C6 94°; C5-C6-C7-C8 144°; C10-C11-C12-C13 135°,0.0
2,C1-N2-C4-C5 61°; N2-C4-C5-C6 92°; C5-C6-C7-C8 -35°; C10-C11-C12-C13 -33°,3.5
3,C1-N2-C4-C5 -171°; N2-C4-C5-C6 -140°; C5-C6-C7-C8 -40°; C10-C11-C12-C13 143°,4.0
4,C1-N2-C4-C5 63°; N2-C4-C5-C6 92°; C5-C6-C7-C8 145°; C10-C11-C12-C13 -18°,6.1
5,C1-N2-C4-C5 169°; N2-C4-C5-C6 136°; C5-C6-C7-C8 40°; C10-C11-C12-C13 124°,8.1

## COC[C@H]1CC[C@@H](OC(F)(F)F)CC1

conformer,shape,energy above the lowest (kJ/mol)
1,C1-O2-C3-C4 -180°; O2-C3-C4-C5 -62°; C6-C7-O8-C9 -138°; C7-O8-C9-F10 -58°; C3 on C4 equatorial; O8 on C7 axial,0.0
2,C1-O2-C3-C4 -179°; O2-C3-C4-C5 63°; C6-C7-O8-C9 -173°; C7-O8-C9-F10 -81°; C3 on C4 equatorial; O8 on C7 axial,0.1
3,C1-O2-C3-C4 180°; O2-C3-C4-C5 -62°; C6-C7-O8-C9 -78°; C7-O8-C9-F10 -169°; C3 on C4 equatorial; O8 on C7 axial,2.5
4,C1-O2-C3-C4 -76°; O2-C3-C4-C5 -179°; C6-C7-O8-C9 -173°; C7-O8-C9-F10 41°; C3 on C4 equatorial; O8 on C7 axial,5.5
5,C1-O2-C3-C4 180°; O2-C3-C4-C5 175°; C6-C7-O8-C9 -66°; C7-O8-C9-F10 79°; C3 on C4 axial; O8 on C7 equatorial,5.8

## COC[C@H]1CC[C@H](OC(F)(F)F)CC1

conformer,shape,energy above the lowest (kJ/mol)
1,C1-O2-C3-C4 -180°; O2-C3-C4-C5 61°; C6-C7-O8-C9 104°; C7-O8-C9-F10 63°; C3 on C4 equatorial; O8 on C7 equatorial,0.0
2,C1-O2-C3-C4 -179°; O2-C3-C4-C5 -62°; C6-C7-O8-C9 137°; C7-O8-C9-F10 58°; C3 on C4 equatorial; O8 on C7 equatorial,0.6
3,C1-O2-C3-C4 -179°; O2-C3-C4-C5 63°; C6-C7-O8-C9 172°; C7-O8-C9-F10 -162°; C3 on C4 equatorial; O8 on C7 equatorial,3.4
4,C1-O2-C3-C4 -180°; O2-C3-C4-C5 -61°; C6-C7-O8-C9 66°; C7-O8-C9-F10 163°; C3 on C4 equatorial; O8 on C7 equatorial,3.8
5,C1-O2-C3-C4 72°; O2-C3-C4-C5 56°; C6-C7-O8-C9 130°; C7-O8-C9-F10 -63°; C3 on C4 equatorial; O8 on C7 equatorial,4.6

## C=CCC(=O)CCC(=O)c1ccccc1

conformer,shape,energy above the lowest (kJ/mol)
1,C1-C2-C3-C4 -131°; C2-C3-C4-O5 -11°; C3-C4-C6-C7 147°; C4-C6-C7-C8 -67°; C6-C7-C8-O9 1°,0.0
2,C1-C2-C3-C4 124°; C2-C3-C4-O5 -1°; C3-C4-C6-C7 144°; C4-C6-C7-C8 -66°; C6-C7-C8-O9 1°,1.3
3,C1-C2-C3-C4 114°; C2-C3-C4-O5 -126°; C3-C4-C6-C7 149°; C4-C6-C7-C8 -66°; C6-C7-C8-O9 -1°,2.3
4,C1-C2-C3-C4 114°; C2-C3-C4-O5 89°; C3-C4-C6-C7 172°; C4-C6-C7-C8 179°; C6-C7-C8-O9 1°,4.4
5,C1-C2-C3-C4 -130°; C2-C3-C4-O5 -17°; C3-C4-C6-C7 174°; C4-C6-C7-C8 179°; C6-C7-C8-O9 0°,5.0

## N#Cc1nnc2c(n1)[C@@H]1CCNC[C@@H]1SC2

conformer,shape,energy above the lowest (kJ/mol)
1,C7 on C9 equatorial; S15 on C14 axial,0.0
2,differs in other angles,9.9
3,differs in other angles,19.3
4,differs in other angles,19.4
5,differs in other angles,21.1

## N#Cc1nnc2c(n1)[C@@H]1CCNC[C@H]1SC2

conformer,shape,energy above the lowest (kJ/mol)
1,C7 on C9 equatorial; S15 on C14 equatorial,0.0
2,C7 on C9 equatorial; S15 on C14 equatorial,2.7
3,C7 on C9 equatorial; S15 on C14 equatorial,5.2
4,differs in other angles,24.8